Geometry and vibrations, computed (gas phase, Å, at the energy minimum)

O=C(NCN1CCC[C@@H](/C=N/O)[C@@H]1Cl)n1cnnn1, C9H14ClN7O2

33
O=C(NCN1CCC[C@@H](/C=N/O)[C@@H]1Cl)n1cnnn1 C9H14ClN7O2
H 0.1064 -4.0360 0.1802
C -0.7004 -2.3456 2.0632
H 0.1597 2.0583 0.6860
C -1.1989 1.0273 -0.5895
O 0.3794 2.6000 -2.4103
H -0.3128 -0.5348 4.3717
N 3.2178 4.8260 -0.4292
C -1.8135 -1.1615 0.1643
H -2.1735 -3.1535 0.8033
H -0.3635 -1.1041 -2.1753
N -0.7985 -1.2650 2.7263
H -2.4289 -0.6501 0.8960
N -0.7792 -0.3165 -0.2655
H -0.8652 -3.4566 -1.1655
H -0.1907 -3.2061 2.4942
N -0.1539 1.9728 -0.2684
C 0.1536 -0.8908 -1.2308
Cl -3.0374 -1.5434 -1.2054
C -0.3192 -3.1412 -0.2756
O -0.1899 -1.4026 3.9808
H 0.9200 -0.1440 -1.4340
C 2.4308 4.2575 -1.3062
C 0.7735 -2.1553 -0.6652
C 0.5333 2.6268 -1.2147
H 2.4371 4.3854 -2.3720
H -2.0850 1.2603 -0.0017
N 2.8204 4.3475 0.7877
H 1.3755 -1.8951 0.2078
H -1.4360 1.1527 -1.6482
N 1.8398 3.5288 0.6630
C -1.3087 -2.4946 0.6977
N 1.5698 3.4515 -0.6584
H 1.4383 -2.5983 -1.4062

Harmonic vibrations (cm^-1): 17, 23, 33, 69, 76, 84, 112, 128, 149, 157, 185, 197, 231, 274, 297, 303, 338, 348, 398, 410, 413, 478, 513, 522, 561, 579, 610, 651, 701, 723, 763, 766, 790, 823, 868, 895, 897, 916, 949, 967, 980, 1006, 1014, 1027, 1048, 1075, 1097, 1101, 1120, 1144, 1176, 1190, 1203, 1210, 1225, 1230, 1251, 1285, 1285, 1310, 1329, 1338, 1363, 1371, 1374, 1400, 1408, 1431, 1438, 1442, 1455, 1489, 1496, 1503, 1506, 1510, 1577, 1701, 1821, 2989, 3045, 3047, 3051, 3056, 3094, 3097, 3104, 3106, 3113, 3146, 3306, 3598, 3842
Zero-point energy: 162.6 kcal/mol
Entropy at 298.15 K (vibrations below 60 cm^-1 counted as 60): 574.8 J/(mol K)
Rotational constants (GHz): 0.534, 0.183, 0.155

O=C(NCN1CCC[C@@H](/C=N/O)[C@H]1Cl)n1cnnn1, C9H14ClN7O2

33
O=C(NCN1CCC[C@@H](/C=N/O)[C@H]1Cl)n1cnnn1 C9H14ClN7O2
C -0.1531 1.1931 0.7986
N 3.6643 -4.2261 -1.8917
N -0.1824 0.9197 -0.5769
C -1.5204 1.6740 2.8454
N 3.2837 -2.4953 -0.6114
H -1.3037 0.8684 3.5414
H 0.4981 2.0384 1.0011
N 3.8618 -3.6392 -0.6722
N 1.8939 -0.2396 -1.1501
C -1.5480 1.4202 1.3735
C 1.0866 0.9666 -1.2610
H -1.9395 3.8219 4.8396
H -1.0164 -0.2293 -2.0802
H 0.9110 1.1195 -2.3226
C -1.0522 -0.1797 -0.9927
H -2.8854 0.9251 -1.0014
H -0.6724 -1.1322 -0.6023
C 1.9246 -1.1372 -2.1445
C -2.4693 0.0496 -0.4994
O -1.7256 2.9043 4.6576
C -2.4817 0.2684 1.0075
H -1.9040 2.3357 0.8938
H 1.6591 1.8023 -0.8641
H 2.2793 -0.5098 -0.2571
N 2.6852 -2.3049 -1.8079
H -3.4873 0.4975 1.3593
Cl 0.6822 -0.1782 1.7950
C 2.9347 -3.3829 -2.5745
O 1.4152 -1.0615 -3.2371
H 2.5737 -3.4927 -3.5796
N -1.7739 2.8510 3.2601
H -3.0852 -0.8088 -0.7665
H -2.1529 -0.6385 1.5201

Harmonic vibrations (cm^-1): 26, 28, 36, 55, 68, 86, 126, 144, 161, 180, 181, 208, 244, 279, 284, 320, 333, 362, 408, 418, 445, 451, 484, 521, 530, 602, 623, 651, 676, 700, 723, 768, 804, 811, 890, 896, 911, 928, 960, 964, 978, 992, 1005, 1031, 1061, 1084, 1094, 1097, 1127, 1168, 1171, 1188, 1207, 1223, 1232, 1240, 1252, 1276, 1284, 1302, 1317, 1332, 1351, 1366, 1392, 1397, 1409, 1418, 1440, 1445, 1451, 1488, 1491, 1499, 1504, 1516, 1568, 1699, 1810, 2990, 3042, 3046, 3053, 3085, 3096, 3098, 3104, 3125, 3140, 3148, 3306, 3579, 3843
Zero-point energy: 162.8 kcal/mol
Entropy at 298.15 K (vibrations below 60 cm^-1 counted as 60): 571.4 J/(mol K)
Rotational constants (GHz): 0.764, 0.162, 0.147

O=C(NCN1CCC[C@@H](/C=N\O)[C@@H]1Cl)n1cnnn1, C9H14ClN7O2

33
O=C(NCN1CCC[C@@H](/C=N\O)[C@@H]1Cl)n1cnnn1 C9H14ClN7O2
H -2.0926 3.4614 -0.8771
H -0.9778 -2.4160 2.5971
C -1.3337 0.9935 1.4300
H -1.3703 0.9413 2.5178
H -1.5637 3.1182 1.4941
H 1.6768 1.0969 -1.8990
C 0.1346 0.9296 1.0227
N -1.8854 -1.4247 1.3055
N 2.2537 -3.0952 0.1397
N 1.5753 -4.9438 -0.8073
H -3.0512 2.2581 1.1294
N 0.3130 1.1471 -0.3564
H 0.5662 -0.0182 1.3195
H 0.3004 3.2598 -0.4113
C -1.9795 2.2830 0.9292
C 1.3841 -1.4540 -1.4645
C -0.2267 2.4069 -0.8585
C -2.0245 -0.2280 0.8836
H 2.4140 1.4365 -0.3147
H 2.4388 -0.8690 0.1566
C 1.1943 -3.9483 -1.5656
Cl 1.0884 2.1520 2.0706
H -2.7193 -0.1396 0.0583
C 1.6498 0.8559 -0.8394
O -0.9641 -1.4844 2.3646
H -0.0560 2.4294 -1.9342
H -2.2292 1.7313 -1.1489
N 1.6032 -2.7953 -1.0058
O 0.7465 -1.2621 -2.4665
N 2.2329 -4.3739 0.2470
C -1.7136 2.4905 -0.5582
N 1.9710 -0.5393 -0.6721
H 0.6446 -3.9993 -2.4864

Harmonic vibrations (cm^-1): 7, 19, 35, 55, 79, 100, 109, 141, 168, 172, 194, 202, 255, 279, 307, 313, 334, 385, 415, 454, 460, 491, 512, 542, 564, 584, 652, 670, 709, 723, 730, 766, 803, 820, 876, 881, 896, 897, 921, 949, 967, 994, 1014, 1030, 1054, 1072, 1093, 1099, 1126, 1157, 1176, 1186, 1199, 1228, 1229, 1238, 1247, 1300, 1305, 1323, 1330, 1339, 1345, 1351, 1366, 1390, 1394, 1403, 1424, 1442, 1461, 1492, 1494, 1501, 1503, 1516, 1568, 1698, 1827, 2985, 3032, 3048, 3051, 3088, 3091, 3093, 3104, 3127, 3167, 3183, 3306, 3612, 3837
Zero-point energy: 163.1 kcal/mol
Entropy at 298.15 K (vibrations below 60 cm^-1 counted as 60): 564.9 J/(mol K)
Rotational constants (GHz): 0.566, 0.226, 0.211

O=C(NCN1CCC[C@@H](/C=N\O)[C@H]1Cl)n1cnnn1, C9H14ClN7O2

33
O=C(NCN1CCC[C@@H](/C=N\O)[C@H]1Cl)n1cnnn1 C9H14ClN7O2
N -0.3289 -4.2043 3.2062
H 0.4241 -1.0532 -1.9508
H 0.7662 -1.1565 1.7912
H 2.3945 -0.7777 -0.6584
C 1.2743 -2.6472 0.5248
C 1.7649 -0.3064 0.0919
H -2.4542 1.1464 -0.8199
H -0.3418 1.0077 -3.0244
H -0.0105 2.8960 -1.3357
Cl -0.9347 0.8203 1.5924
H 2.3628 0.3763 0.6916
N -0.1084 -5.3098 2.4308
O 0.5541 4.5237 0.3301
O 1.7168 -3.0929 -0.5069
N 0.1237 -3.1457 2.6399
N 0.7329 0.4542 -0.5694
H 0.8998 2.0372 0.7281
C 0.1436 1.4782 0.1880
C -1.3803 3.4640 0.1621
C -1.0037 0.5374 -2.2944
C 0.5019 -4.8727 1.3604
N 0.6584 -3.5396 1.4629
H -0.8473 -0.9345 -0.7309
H 0.8393 -5.4455 0.5174
N -0.8175 4.5033 0.6413
C -1.7252 1.6093 -1.4894
H 0.8344 5.3577 0.7129
H -2.2693 2.2870 -2.1477
C -0.1808 -0.3507 -1.3786
N 1.2839 -1.3774 0.9527
H -2.4361 3.3897 0.3895
H -1.7178 -0.0769 -2.8424
C -0.7190 2.4025 -0.6648

Harmonic vibrations (cm^-1): 26, 30, 40, 60, 70, 88, 124, 146, 160, 169, 183, 211, 246, 281, 300, 314, 370, 391, 415, 442, 456, 466, 499, 530, 576, 608, 652, 669, 689, 721, 723, 768, 803, 812, 878, 894, 898, 917, 926, 945, 963, 985, 1005, 1031, 1057, 1082, 1094, 1097, 1113, 1165, 1169, 1190, 1207, 1222, 1232, 1241, 1252, 1283, 1300, 1311, 1331, 1336, 1350, 1366, 1382, 1393, 1402, 1413, 1420, 1441, 1446, 1488, 1490, 1499, 1504, 1517, 1568, 1706, 1810, 2990, 3039, 3044, 3048, 3085, 3092, 3097, 3102, 3146, 3148, 3184, 3306, 3574, 3843
Zero-point energy: 163.1 kcal/mol
Entropy at 298.15 K (vibrations below 60 cm^-1 counted as 60): 567.6 J/(mol K)
Rotational constants (GHz): 0.748, 0.174, 0.162

CC(=O)Oc1coc(C(C)=O)n1, C7H7NO4

19
CC(=O)Oc1coc(C(C)=O)n1 C7H7NO4
H 2.0440 2.6571 1.5206
H 0.8634 -3.4839 -2.1300
H 1.9553 1.4276 2.7615
C 0.2624 -2.8464 -2.7743
O -1.6217 1.0389 0.9080
N 0.4845 0.4680 0.4894
O -1.7676 -1.8391 -1.9526
C -0.3565 -0.2749 -0.2922
C -0.3193 1.2247 1.1759
O -0.7889 2.8721 2.7689
H -0.3875 -3.4468 -3.3996
O 0.2253 -1.1764 -1.1301
C -1.6505 0.0647 -0.0458
H -2.6041 -0.2481 -0.4143
C -0.5725 -1.9291 -1.9396
C 0.0641 2.2340 2.1957
C 1.5363 2.3811 2.4435
H 1.6907 3.1382 3.2049
H 0.9427 -2.2616 -3.3897

Harmonic vibrations (cm^-1): 47, 51, 71, 95, 112, 118, 167, 202, 306, 368, 369, 399, 526, 547, 598, 615, 651, 673, 738, 767, 784, 929, 971, 980, 1013, 1047, 1059, 1073, 1135, 1166, 1250, 1266, 1349, 1381, 1414, 1419, 1469, 1477, 1480, 1487, 1564, 1613, 1767, 1822, 3057, 3069, 3130, 3145, 3174, 3187, 3349
Zero-point energy: 86.4 kcal/mol
Entropy at 298.15 K (vibrations below 60 cm^-1 counted as 60): 454.2 J/(mol K)
Rotational constants (GHz): 3.050, 0.452, 0.396

COC(=O)[C@@H]1CCC[C@@H]([N+](=O)[O-])O1, C7H11NO5

24
COC(=O)[C@@H]1CCC[C@@H]([N+](=O)[O-])O1 C7H11NO5
O -1.0788 -1.5784 2.2393
H 1.5047 -1.7945 0.6854
H 2.1775 -1.8991 -0.9328
H 0.0317 0.2685 1.3054
O -1.2988 -0.3995 -0.1203
H 1.9448 0.5054 -0.1720
H 0.1234 -3.3722 -0.6789
O -1.3312 2.1804 -0.8374
H 0.3380 4.1980 -0.7503
O -1.2891 -3.5548 1.3699
H -0.8307 4.3137 0.5753
H -2.0871 -2.1677 -0.5609
C -0.4827 1.8018 -0.0796
C 1.0952 -0.0688 -0.5380
H 0.9549 0.1659 -1.5961
H -0.0855 -2.1223 -1.9055
H 0.9114 4.5209 0.9105
C -0.1469 0.3599 0.2340
N -1.1826 -2.3414 1.2968
C -1.1722 -1.7660 -0.1343
C 0.0633 -2.2984 -0.8392
C 1.3098 -1.5661 -0.3657
O 0.3556 2.6104 0.5877
C 0.1753 4.0041 0.3065

Harmonic vibrations (cm^-1): 33, 40, 68, 120, 129, 152, 174, 237, 286, 296, 318, 348, 393, 425, 476, 547, 578, 646, 710, 767, 800, 834, 871, 884, 919, 933, 962, 1016, 1061, 1075, 1107, 1126, 1180, 1187, 1215, 1219, 1242, 1271, 1295, 1330, 1345, 1373, 1382, 1389, 1402, 1404, 1417, 1481, 1484, 1494, 1497, 1506, 1509, 1616, 1824, 3036, 3043, 3063, 3068, 3086, 3102, 3114, 3131, 3132, 3151, 3184
Zero-point energy: 120.8 kcal/mol
Entropy at 298.15 K (vibrations below 60 cm^-1 counted as 60): 463.7 J/(mol K)
Rotational constants (GHz): 1.682, 0.466, 0.432